Relaxed molecules, calculated positions (Å). Atoms in the order of the SMILES, hydrogens last

# C=C[C@H](OC/C=C/c1ccccc1)C(=O)O

Bonds of each atom but hydrogen, with their lengths:
C1: C2 1.330, H17 1.080, H18 1.080
C2: C1 1.330, C3 1.501, H19 1.082
C3: C2 1.501, O4 1.414, C14 1.534, H20 1.094
O4: C3 1.414, C5 1.435
C5: O4 1.435, C6 1.491, H21 1.095, H22 1.089
C6: C5 1.491, C7 1.338, H23 1.083
C7: C6 1.338, C8 1.468, H24 1.086
C8: C7 1.468, C9 1.396, C13 1.398
C9: C8 1.396, C10 1.391, H25 1.083
C10: C9 1.391, C11 1.388, H26 1.080
C11: C10 1.388, C12 1.393, H27 1.081
C12: C11 1.393, C13 1.387, H28 1.081
C13: C8 1.398, C12 1.387, H29 1.082
C14: C3 1.534, O15 1.198, O16 1.339
O15: C14 1.198
O16: C14 1.339, H30 0.970

Double bonds: C1=C2, C6=C7, C14=O15
Aromatic bonds: C8:C9, C8:C13, C9:C10, C10:C11, C11:C12, C12:C13

Angles: C1–C2–C3 124°, C2–C3–O4 111°, C2–C3–C14 109°, O4–C3–C14 111°, C3–O4–C5 113°, O4–C5–C6 112°, C5–C6–C7 123°, C6–C7–C8 127°, C7–C8–C9 119°, C7–C8–C13 123°, C9–C8–C13 119°, C8–C9–C10 121°, C9–C10–C11 120°, C10–C11–C12 120°, C11–C12–C13 120°, C8–C13–C12 121°, C3–C14–O15 123°, C3–C14–O16 114°, O15–C14–O16 123°

30
C=C[C@H](OC/C=C/c1ccccc1)C(=O)O
C -1.065 2.781 -2.608
C 0.130 2.728 -2.027
C 0.336 2.500 -0.558
O -0.901 2.482 0.126
C -0.916 1.576 1.239
C -0.899 0.155 0.788
C 0.055 -0.712 1.147
C 0.150 -2.121 0.747
C 1.073 -2.944 1.395
C 1.197 -4.287 1.054
C 0.402 -4.823 0.050
C -0.514 -4.009 -0.613
C -0.638 -2.671 -0.269
C 1.240 3.610 -0.006
O 2.407 3.681 -0.267
O 0.610 4.502 0.769
H -1.149 2.945 -3.672
H -1.972 2.663 -2.034
H 1.042 2.854 -2.596
H 0.875 1.559 -0.414
H -0.072 1.781 1.906
H -1.838 1.810 1.769
H -1.710 -0.143 0.135
H 0.838 -0.363 1.813
H 1.696 -2.527 2.177
H 1.915 -4.908 1.569
H 0.498 -5.865 -0.222
H -1.128 -4.418 -1.403
H -1.344 -2.049 -0.803
H -0.316 4.216 0.809

# CO[C@](O)(CO)C1CC1

Bonds of each atom but hydrogen, with their lengths:
C1: O2 1.419, H10 1.086, H11 1.090, H12 1.090
O2: C1 1.419, C3 1.415
C3: O2 1.415, O4 1.406, C5 1.524, C7 1.506
O4: C3 1.406, H13 0.961
C5: C3 1.524, O6 1.408, H14 1.088, H15 1.097
O6: C5 1.408, H16 0.961
C7: C3 1.506, C8 1.501, C9 1.502, H17 1.081
C8: C7 1.501, C9 1.502, H18 1.078, H19 1.079
C9: C7 1.502, C8 1.502, H20 1.078, H21 1.080

Angles: C1–O2–C3 115°, O2–C3–O4 111°, O2–C3–C5 104°, O2–C3–C7 112°, O4–C3–C5 110°, O4–C3–C7 108°, C5–C3–C7 112°, C3–C5–O6 112°, C3–C7–C8 120°, C3–C7–C9 121°, C8–C7–C9 60°, C7–C8–C9 60°, C7–C9–C8 60°

21
CO[C@](O)(CO)C1CC1
C 0.089 -1.870 1.292
O 1.045 -1.057 0.629
C 0.518 -0.151 -0.322
O -0.010 -0.838 -1.429
C 1.731 0.667 -0.747
O 2.350 1.304 0.346
C -0.571 0.717 0.251
C -1.480 1.472 -0.674
C -2.018 0.331 0.142
H 0.655 -2.608 1.853
H -0.558 -2.376 0.575
H -0.523 -1.284 1.977
H 0.707 -1.350 -1.812
H 1.413 1.441 -1.442
H 2.429 -0.006 -1.261
H 2.499 0.618 1.003
H -0.259 1.233 1.148
H -1.753 2.477 -0.395
H -1.358 1.297 -1.732
H -2.247 -0.581 -0.386
H -2.658 0.560 0.981